Conformers of C(#CC1CCCC1)c1cccc2[nH]ncc12 (computed, gas phase, atoms numbered as in the SMILES, hydrogens last, machine-learned potential, ±0.4 kJ/mol)

conformer: shape; ΔE (kJ/mol)
1: differs in other angles; 0.0
2: differs in other angles; 0.5
3: differs in other angles; 0.7
4: differs in other angles; 0.7